**Geometry and vibrations of CS(=O)(=O)CSSCc1ccc([N+](=O)[O-])cc1, C9H11NO4S3 (calculated, isolated molecules, Å, at the energy minimum)**

Harmonic vibrations (cm^-1): 17, 36, 45, 61, 70, 91, 106, 122, 167, 198, 220, 228, 250, 285, 314, 319, 354, 369, 401, 420, 447, 500, 512, 524, 529, 634, 642, 682, 688, 714, 737, 772, 781, 817, 853, 856, 873, 875, 908, 972, 980, 989, 1005, 1037, 1118, 1125, 1133, 1166, 1178, 1199, 1228, 1232, 1273, 1337, 1349, 1350, 1371, 1386, 1405, 1445, 1460, 1466, 1477, 1535, 1584, 1649, 1655, 3056, 3058, 3064, 3139, 3154, 3165, 3172, 3187, 3199, 3230, 3234
Zero-point energy: 527.4 kJ/mol
Entropy at 298.15 K (vibrations below 60 cm^-1 counted as 60): 565.7 J/(mol K)
Rotational constants (GHz): 0.594, 0.199, 0.169

28
C9H11NO4S3
H -3.219 2.016 1.354
H 1.367 -1.582 -2.040
H 2.577 0.769 2.142
N 3.191 -2.861 -0.606
C 0.674 2.105 0.728
C -2.704 -0.693 -1.151
H -3.881 0.364 1.357
C 1.014 0.156 -0.802
C -3.033 0.983 1.063
H 1.396 2.864 1.035
O 4.034 -3.297 0.164
H -3.531 -1.298 -0.790
C 2.925 -0.942 0.908
H -1.754 -1.016 -0.733
O 2.834 -3.416 -1.636
O -4.299 1.367 -1.163
S -0.394 1.968 2.207
C 2.558 -1.581 -0.268
H -2.672 -0.713 -2.239
H 0.273 0.594 -1.457
O -1.848 1.757 -1.147
S -1.557 0.342 1.881
H 0.082 2.481 -0.099
C 2.315 0.261 1.224
H 3.670 -1.388 1.548
C 1.615 -1.053 -1.134
C 1.355 0.820 0.376
S -2.988 0.994 -0.722